# Calculated geometry (isolated molecules, Å, at the energy minimum)

## FC(F)[C@@H]1CCON1, C4H7F2NO

Rotational constants (GHz): 3.859, 1.530, 1.446

15
C4H7F2NO
H -1.166 -1.770 -0.166
H 1.347 -0.669 2.059
H -0.350 -1.212 2.107
F 1.557 0.680 -1.439
C 0.426 -0.749 1.488
H 0.755 1.288 0.805
C -0.057 0.571 0.894
F -0.073 2.118 -1.639
H -1.599 0.347 -0.668
H -0.022 0.365 -2.597
O 0.703 -1.582 0.365
H -0.854 1.020 1.480
N -0.344 -1.323 -0.566
C 0.221 0.787 -1.625
C -0.545 0.129 -0.498

## FC(F)[C@@H]1CCS[C@@H]2CN[C@]21Cl, C7H10ClF2NS

Rotational constants (GHz): 1.049, 0.613, 0.494

22
C7H10ClF2NS
N 0.841 0.109 -1.953
H 0.929 -1.689 -0.373
C -0.911 -0.026 1.467
F -2.032 1.200 -1.845
F -3.251 0.690 -0.100
C -2.012 1.099 -0.489
H -1.892 -0.326 1.836
H -1.306 -0.881 -0.496
H -0.696 0.963 1.874
C 1.410 -0.731 -0.168
C -0.988 0.074 -0.069
H 2.877 0.473 -1.293
H -0.135 -2.039 1.693
C 0.116 -1.027 2.014
S 1.857 -0.720 1.555
Cl 0.931 2.003 -0.035
H 0.811 0.906 -2.574
H -1.838 2.091 -0.079
H 0.090 -1.009 3.102
H 2.623 -1.150 -2.020
C 2.173 -0.344 -1.448
C 0.404 0.336 -0.598

## FC(F)[C@@H]1CCS[C@H]2CN[C@]21Cl, C7H10ClF2NS

Rotational constants (GHz): 0.929, 0.625, 0.547

22
C7H10ClF2NS
S 0.851 -1.335 1.788
H -2.373 -0.074 0.524
C -1.289 0.257 -1.808
C 1.359 0.231 1.066
C 2.447 0.218 -0.025
C -0.533 -0.235 -0.598
Cl -0.517 2.258 0.482
F -0.423 0.610 -2.803
H -1.404 -1.668 2.423
H -1.933 1.112 -1.609
H 2.565 -0.774 -0.464
H -0.988 0.041 2.414
H -1.893 -1.716 0.121
N 1.600 1.138 -0.815
H 1.547 0.977 1.833
H 0.089 -1.068 -0.935
H 3.418 0.627 0.242
C 0.431 0.804 -0.034
C -1.520 -0.751 0.459
F -2.056 -0.750 -2.303
H 1.525 0.987 -1.811
C -0.903 -0.889 1.854

## FC(F)[C@@H]1CCc2[nH]c3nccnc3c2COC1, C12H13F2N3O

Rotational constants (GHz): 0.920, 0.227, 0.215

31
C12H13F2N3O
N -1.189 0.316 1.818
H -1.431 1.732 -1.154
H -1.450 -3.272 4.427
C -1.215 -0.993 2.200
H 1.430 -0.326 -0.909
C 1.212 1.682 -1.676
C -0.907 1.735 -0.201
F 3.369 1.626 -0.714
H 1.866 -0.154 -2.614
H -1.643 -1.507 -2.002
H -1.151 -4.681 2.417
H 1.143 1.907 0.464
C 2.650 2.137 -1.754
C 1.158 0.169 -1.844
C -0.935 -0.878 -0.076
N -1.363 -1.471 3.423
C 0.546 2.202 -0.402
C -0.707 -1.259 -1.502
C -1.052 -1.777 1.031
F 2.736 3.491 -1.663
C -1.025 0.391 0.443
H -1.294 1.100 2.436
N -1.024 -3.110 1.086
H -1.414 2.456 0.443
H -0.068 -2.147 -1.544
C -1.168 -3.605 2.318
H 0.709 2.113 -2.546
H 0.558 3.291 -0.438
O -0.151 -0.192 -2.249
H 3.146 1.833 -2.675
C -1.336 -2.809 3.457

## FC(F)[C@@H]1CCc2c[nH]cc2C1, C9H11F2N

Rotational constants (GHz): 2.264, 0.532, 0.444

23
C9H11F2N
C -0.832 -0.903 -0.457
C 0.480 -0.452 -1.022
H -0.938 -1.986 -0.514
H 0.873 -1.623 -2.883
C -0.969 -0.437 0.995
H -0.312 -1.033 1.635
H -0.838 1.398 2.130
H 3.206 1.427 -1.154
C 1.268 0.578 -0.437
C -0.594 1.041 1.131
H -1.656 -0.474 -1.038
H -1.189 1.621 0.418
H 1.470 0.837 1.675
F -2.708 -1.986 1.363
C 1.129 -0.871 -2.159
C 2.370 0.756 -1.240
N 2.274 -0.129 -2.280
C 0.892 1.254 0.846
H -3.121 -0.092 0.930
H 1.118 2.320 0.809
C -2.375 -0.671 1.477
F -2.491 -0.355 2.797
H 2.941 -0.219 -3.022

## FC(F)[C@@H]1CN[C@@H](CCC2CC2)C1, C10H17F2N

Rotational constants (GHz): 2.448, 0.268, 0.260

30
C10H17F2N
H -0.151 -2.936 -2.607
H 0.714 -0.133 -3.562
H -1.544 1.326 2.512
H -0.669 -0.576 0.983
H -0.813 2.910 2.210
H -1.301 -1.057 -1.437
C 0.560 -0.227 -0.741
H 1.410 -0.662 2.132
C -0.685 1.839 2.067
F -0.472 -0.365 3.963
F -0.188 1.590 4.900
C -0.030 -0.785 -3.122
H -1.052 0.624 -1.889
C 0.386 0.691 4.053
H -1.394 1.557 0.159
N -0.512 1.518 0.651
H 1.294 0.515 -1.067
C 1.166 0.299 1.681
H -1.964 -1.650 -3.764
H -0.831 -1.280 -5.139
H 1.320 2.129 2.853
C 0.144 -2.253 -3.390
C -0.548 -0.340 -1.781
H 2.065 0.693 1.208
H 1.078 -1.187 -0.666
H 1.300 0.328 4.522
C -0.947 -1.479 -4.085
C 0.614 1.314 2.703
C 0.061 0.171 0.633
H 0.989 -2.574 -3.979